## Bond dissociation enthalpy by substituent (computed, gas phase, 298.15 K, ±0.02 eV)

| substituent | molecule | product | bond dissociation enthalpy (eV) |
| --- | --- | --- | --- |
| 4-aminophenyl | Nc1ccc(C2CC2=O)cc1 | Nc1ccc([C]2CC2=O)cc1 + [H] | 3.744 |
| 2-furyl | O=C1CC1c1ccco1 | O=C1C[C]1c1ccco1 + [H] | 3.782 |
| 4-methylphenyl | Cc1ccc(C2CC2=O)cc1 | Cc1ccc([C]2CC2=O)cc1 + [H] | 3.819 |
| acetamido | CC(=O)NC1CC1=O | CC(=O)N[C]1CC1=O + [H] | 3.827 |
| vinyl | C=CC1CC1=O | C=C[C]1CC1=O + [H] | 3.831 |
| phenyl | O=C1CC1c1ccccc1 | O=C1C[C]1c1ccccc1 + [H] | 3.845 |
| 4-(trifluoromethyl)phenyl | O=C1CC1c1ccc(C(F)(F)F)cc1 | O=C1C[C]1c1ccc(C(F)(F)F)cc1 + [H] | 3.882 |
| methoxy | COC1CC1=O | CO[C]1CC1=O + [H] | 3.891 |
| 4-nitrophenyl | O=C1CC1c1ccc([N+](=O)[O-])cc1 | O=C1C[C]1c1ccc([N+](=O)[O-])cc1 + [H] | 3.893 |
| 4-pyridyl | O=C1CC1c1ccncc1 | O=C1C[C]1c1ccncc1 + [H] | 3.922 |
| cyclopropyl | O=C1CC1C1CC1 | O=C1C[C]1C1CC1 + [H] | 4.071 |
| trifluoromethoxy | O=C1CC1OC(F)(F)F | O=C1C[C]1OC(F)(F)F + [H] | 4.163 |
| cyclobutyl | O=C1CC1C1CCC1 | O=C1C[C]1C1CCC1 + [H] | 4.169 |
| tert-butyl | CC(C)(C)C1CC1=O | CC(C)(C)[C]1CC1=O + [H] | 4.176 |
| ethyl | CCC1CC1=O | CC[C]1CC1=O + [H] | 4.179 |
| fluoro | O=C1CC1F | O=C1C[C]1F + [H] | 4.201 |
| 2-oxopropyl | CC(=O)CC1CC1=O | CC(=O)C[C]1CC1=O + [H] | 4.211 |
| methoxymethyl | COCC1CC1=O | COC[C]1CC1=O + [H] | 4.255 |
| propargyl | C#CCC1CC1=O | C#CC[C]1CC1=O + [H] | 4.257 |
| chloromethyl | O=C1CC1CCl | O=C1C[C]1CCl + [H] | 4.304 |